Geometry, calculated (isolated molecules, Å, at the energy minimum)

**F[C@@H]1CCCC[C@H]1c1ccccc1, C12H15F**

Rotational constants (GHz): 1.687, 0.482, 0.442

28
C12H15F
H 1.247 3.831 1.088
C -0.113 0.718 1.001
H -0.983 1.777 4.110
H 1.020 1.894 -0.400
C 1.130 -1.064 -0.278
H 1.721 -0.292 -0.780
C 0.709 2.957 1.427
H 0.101 -2.796 -3.091
C 0.217 -1.922 -2.450
H -1.737 -2.125 -1.559
H 0.255 3.785 3.357
C -1.020 -0.164 -1.171
H -0.544 0.666 -1.701
C 0.152 2.932 2.702
F -2.296 0.270 -0.818
C -0.240 -0.482 0.096
H 1.665 -1.320 0.637
H 0.485 -3.078 -0.661
C -1.154 -1.363 -2.083
H -1.716 -1.075 -2.971
H -0.807 -1.253 0.628
C 1.002 -2.275 -1.193
C -0.542 1.804 3.123
C 0.578 1.858 0.587
H 0.773 -1.177 -3.027
C -0.673 0.709 2.276
H -1.222 -0.164 2.607
H 1.992 -2.652 -1.454

**N#C[C@@H]1CCCC[C@H]1C#N, C8H10N2**

Rotational constants (GHz): 1.947, 1.149, 0.983

20
C8H10N2
H -0.867 -1.652 -1.002
H 1.879 -0.377 -0.590
C 0.230 0.928 -0.960
H -1.111 0.359 2.200
H -0.864 -2.007 1.443
H 0.597 -2.494 -0.530
C -1.010 0.968 -1.742
C -0.102 1.247 0.517
C 0.909 -0.443 -1.087
C -0.928 0.120 1.153
C 1.153 1.446 1.251
H 1.094 -0.654 -2.140
H 0.697 -1.219 1.586
N -1.997 0.982 -2.344
C -0.234 -1.230 1.013
H -1.895 0.097 0.647
H -0.656 2.185 0.564
C 0.069 -1.544 -0.449
H 0.888 1.705 -1.353
N 2.149 1.581 1.823

**N#C[C@@H]1CCCC[C@H]1C(N)=O, C8H12N2O**

Rotational constants (GHz): 1.460, 1.000, 0.677

23
C8H12N2O
N 1.960 -2.216 -1.030
C 1.844 -0.991 -0.452
H -1.858 0.184 2.090
H -0.741 2.236 1.257
O 2.790 -0.397 0.028
H -0.208 -0.961 -1.115
H 1.141 -2.776 -1.177
H 2.831 -2.698 -0.889
H -2.209 -0.315 0.444
H 0.576 0.034 1.645
H 0.885 1.091 -1.946
C -0.250 -1.860 1.393
H -0.768 2.782 -1.157
H -2.383 2.146 0.643
H 1.236 1.589 -0.303
H -1.555 1.255 -1.514
C -1.400 1.677 0.587
C -0.853 1.745 -0.832
C -0.132 -0.460 0.975
C 0.507 1.065 -0.923
C -1.496 0.235 1.064
C 0.447 -0.387 -0.453
N -0.363 -2.979 1.664